Bonds broken and formed (computed, gas phase, 298.15 K, bond dissociation enthalpies in kcal/mol, from a machine-learned potential, ±0.5 kcal/mol)

NCCOC(=O)NCO + C (methane) -> COC(=O)NCO + CCN (ethylamine)
Broken: O-C in NCCOC(=O)NCO 91.7, C-H in C (methane) 104.7
Formed: O-C in COC(=O)NCO 89.0, C-H in CCN (ethylamine) 101.7
ΔH = 196.4 - 190.7 = 5.7 kcal/mol